Computed tautomers (isolated molecules, 298.15 K, from a machine-learned potential, ±0.6 kcal/mol)

| tautomer A | tautomer B | ΔH (A to B) (kcal/mol) | ΔG (A to B) (kcal/mol) |
| --- | --- | --- | --- |
| COC1NCCC(OC(F)(F)F)C1[N+](=O)[O-] | COC1NCCC(OC(F)(F)F)C1=[N+]([O-])O | 13.1 | 13.6 |
| COC1SC2CCNC2c2n[nH]nc21 | COC1SC2CCNC2c2nn[nH]c21 | 2.8 | 2.7 |
| COC1SC2CCNC2c2n[nH]nc21 | COC1SC2CCNC2c2[nH]nnc21 | 2.8 | 2.3 |